Molecules relaxed and distorted: calculated positions (bohr); atoms in the order of the SMILES, hydrogens last

CS[C@H]1C=CCOO1:

0.0272 hartree higher:
16
positions
C -4.161 -1.731 -3.116
S -3.058 -1.936 -0.020
C -1.013 0.770 -0.220
C -0.110 1.534 2.431
C 2.449 1.224 3.189
C 4.225 0.095 1.324
O 2.847 -1.354 -0.646
O 1.246 0.476 -1.788
H -5.426 -3.384 -3.394
H -2.648 -2.070 -4.453
H -5.255 0.017 -3.510
H -1.886 2.343 -1.144
H -1.357 2.213 3.681
H 3.196 1.839 4.934
H 5.355 -1.398 2.249
H 5.478 1.284 0.439

Relaxed:
16
positions
C -4.153 -1.760 -3.175
S -3.049 -1.835 0.045
C -0.896 0.808 -0.123
C -0.008 1.503 2.470
C 2.408 1.196 3.091
C 4.192 -0.019 1.266
O 2.864 -1.366 -0.624
O 1.166 0.451 -1.790
H -5.473 -3.316 -3.395
H -2.576 -2.019 -4.464
H -5.123 0.007 -3.577
H -1.891 2.391 -0.998
H -1.382 2.283 3.763
H 3.127 1.787 4.908
H 5.320 -1.473 2.193
H 5.469 1.364 0.410

CC(C)/C=N\C(=O)Cc1ccc([N+](=O)[O-])cc1:

0.0814 hartree higher:
31
positions
C 3.407 -3.068 -4.908
C 1.929 -1.526 -2.761
C 3.777 -1.072 -0.688
C 1.173 1.079 -3.920
N -0.942 1.901 -4.351
C -3.185 0.392 -3.825
O -3.611 -1.496 -5.114
C -4.747 1.271 -1.755
C -3.216 1.153 0.768
C -1.724 3.314 1.732
C -0.571 3.182 3.863
C -0.406 0.852 5.169
N 1.041 0.773 7.548
O 2.204 2.587 8.133
O 1.180 -1.178 8.638
C -1.721 -1.218 4.197
C -3.186 -1.205 2.083
H 1.797 -3.374 -6.541
H 5.069 -2.157 -5.672
H 3.954 -4.864 -4.134
H 0.302 -2.503 -2.027
H 3.073 0.023 0.747
H 5.554 -0.016 -1.412
H 4.455 -2.755 0.154
H 2.843 2.295 -4.480
H -6.441 0.117 -1.439
H -5.177 3.211 -2.232
H -2.036 5.125 0.587
H 0.444 4.734 4.484
H -1.490 -2.883 5.479
H -4.025 -2.665 1.329

Relaxed:
31
positions
C 3.255 -3.066 -4.942
C 2.040 -1.476 -2.858
C 3.865 -1.044 -0.668
C 1.256 1.016 -3.958
N -0.972 1.817 -4.366
C -3.078 0.301 -3.850
O -3.666 -1.499 -5.127
C -4.668 1.252 -1.655
C -3.199 1.171 0.778
C -1.910 3.299 1.657
C -0.503 3.201 3.868
C -0.394 0.936 5.180
N 1.094 0.813 7.516
O 2.188 2.733 8.189
O 1.152 -1.202 8.644
C -1.640 -1.218 4.357
C -3.041 -1.079 2.145
H 1.922 -3.412 -6.469
H 4.910 -2.112 -5.716
H 3.867 -4.876 -4.180
H 0.362 -2.458 -2.170
H 2.986 0.049 0.841
H 5.540 -0.027 -1.311
H 4.478 -2.847 0.111
H 2.798 2.280 -4.484
H -6.338 0.058 -1.552
H -5.242 3.185 -2.072
H -2.014 5.044 0.600
H 0.493 4.828 4.580
H -1.505 -2.938 5.440
H -4.032 -2.738 1.474

N[C@H]1C(=O)N[C@H]1Cc1ccccc1:

0.0247 hartree higher:
25
positions
N 1.646 4.953 -4.097
C 2.801 4.219 -1.746
C 1.899 5.276 0.779
O 1.571 7.354 1.537
N 1.531 2.835 1.793
C 2.098 1.579 -0.640
C -0.171 0.285 -1.756
C -1.080 -1.839 -0.150
C 0.060 -4.240 -0.455
C -0.710 -6.186 1.148
C -2.605 -5.863 2.977
C -3.793 -3.560 3.180
C -2.962 -1.536 1.593
H -0.211 5.399 -3.824
H 2.470 6.512 -4.901
H 4.813 4.354 -1.989
H 0.908 2.344 3.325
H 3.666 0.188 -0.547
H -1.754 1.640 -2.047
H 0.270 -0.357 -3.771
H 1.518 -4.625 -1.836
H 0.264 -8.127 1.021
H -3.203 -7.370 4.114
H -5.206 -3.310 4.513
H -3.946 0.303 1.788

Relaxed:
25
positions
N 1.618 4.943 -4.118
C 2.805 4.180 -1.794
C 1.911 5.266 0.773
O 1.572 7.344 1.634
N 1.582 2.881 1.715
C 2.080 1.555 -0.664
C -0.211 0.271 -1.821
C -1.090 -1.898 -0.208
C 0.058 -4.265 -0.399
C -0.681 -6.247 1.157
C -2.583 -5.888 2.938
C -3.741 -3.541 3.145
C -2.996 -1.560 1.581
H -0.215 5.406 -3.843
H 2.476 6.497 -4.817
H 4.847 4.365 -1.979
H 0.921 2.262 3.388
H 3.649 0.222 -0.524
H -1.734 1.647 -2.024
H 0.292 -0.381 -3.709
H 1.529 -4.558 -1.790
H 0.217 -8.072 0.975
H -3.161 -7.431 4.145
H -5.229 -3.251 4.512
H -3.918 0.260 1.734

O=C1OC[C@H](CCl)[C@@H]1c1ccc(Cl)cc1:

Relaxed:
25
positions
O 5.232 -1.751 -1.127
C 3.668 -0.468 -2.130
O 4.271 1.449 -3.712
C 2.019 2.609 -4.694
C -0.054 1.988 -2.794
C -0.106 3.836 -0.601
Cl -1.030 6.904 -1.657
C 0.800 -0.662 -1.940
C -0.244 -1.584 0.538
C 1.100 -1.436 2.797
C -0.001 -2.184 5.064
C -2.463 -3.088 5.065
Cl -3.838 -4.018 7.880
C -3.836 -3.264 2.837
C -2.710 -2.515 0.589
H 2.386 4.619 -4.882
H 1.620 1.802 -6.547
H -1.906 1.949 -3.688
H 1.745 4.035 0.274
H -1.463 3.264 0.825
H 0.252 -1.993 -3.425
H 3.032 -0.777 2.801
H 1.045 -2.079 6.811
H -5.745 -3.984 2.868
H -3.774 -2.656 -1.153

0.0259 hartree higher:
25
positions
O 5.232 -1.751 -1.127
C 3.668 -0.468 -2.130
O 4.271 1.449 -3.712
C 2.019 2.609 -4.694
C -0.054 1.988 -2.794
C -0.106 3.836 -0.601
Cl -0.920 6.535 -1.530
C 0.800 -0.662 -1.940
C -0.244 -1.584 0.538
C 1.100 -1.436 2.797
C -0.001 -2.184 5.064
C -2.463 -3.088 5.065
Cl -3.838 -4.018 7.880
C -3.836 -3.264 2.837
C -2.710 -2.515 0.589
H 2.386 4.619 -4.882
H 1.620 1.802 -6.547
H -1.906 1.949 -3.688
H 1.745 4.035 0.274
H -1.463 3.264 0.825
H 0.252 -1.993 -3.425
H 3.032 -0.777 2.801
H 1.045 -2.079 6.811
H -5.745 -3.984 2.868
H -3.774 -2.656 -1.153